## Bonds broken and formed (calculated, isolated molecules, 298.15 K, bond dissociation enthalpies in kcal/mol, from a machine-learned potential, ±0.6 kcal/mol)

CSC(CO)CCCl + O (water) -> CSC(O)CCCl + CO (methanol)
Broken: C-C in CSC(CO)CCCl 81.1, O-H in O (water) 118.6
Formed: C-O in CSC(O)CCCl 90.2, C-H in CO (methanol) 96.0
ΔH = 199.7 - 186.2 = 13.5 kcal/mol

CSCCCO + BrBr (bromine) -> CSC(Br)CCO + Br (hydrogen bromide)
Broken: C-H in CSCCCO 92.6, Br-Br in BrBr (bromine) 46.0
Formed: C-Br in CSC(Br)CCO 63.5, H-Br in Br (hydrogen bromide) 87.2
ΔH = 138.6 - 150.7 = -12.1 kcal/mol

C[Si](C)(C)C(CO)Cc1ccc([N+](=O)[O-])cc1 + N (ammonia) -> Nc1ccc([N+](=O)[O-])cc1 + CC(CO)[Si](C)(C)C
Broken: C-C in C[Si](C)(C)C(CO)Cc1ccc([N+](=O)[O-])cc1 102.1, N-H in N (ammonia) 107.2
Formed: C-N in Nc1ccc([N+](=O)[O-])cc1 106.7, C-H in CC(CO)[Si](C)(C)C 97.8
ΔH = 209.3 - 204.5 = 4.8 kcal/mol

Cc1ccc(CC(CO)C2CCC2)cc1 + OO (hydrogen peroxide) -> Cc1ccc(CC(O)C2CCC2)cc1 + OCO
Broken: C-C in Cc1ccc(CC(CO)C2CCC2)cc1 85.5, O-O in OO (hydrogen peroxide) 50.1
Formed: C-O in Cc1ccc(CC(O)C2CCC2)cc1 96.3, C-O in OCO 98.7
ΔH = 135.6 - 195.0 = -59.4 kcal/mol